Effects of one substituent, computed (isolated molecules, 298.15 K, ±0.03 eV):

**Bond dissociation enthalpy**

substituent,molecule,product,bond dissociation enthalpy (eV)
amino,Nc1cccc2cc(O)[nH]c12,Nc1cccc2c1[N]C(O)=C2 + [H],3.450
hydroxy,Oc1cc2cccc(O)c2[nH]1,OC1=Cc2cccc(O)c2[N]1 + [H],3.480
acetamido,CC(=O)Nc1cccc2cc(O)[nH]c12,CC(=O)Nc1cccc2c1[N]C(O)=C2 + [H],3.578
dimethylamino,CN(C)c1cccc2cc(O)[nH]c12,CN(C)c1cccc2c1[N]C(O)=C2 + [H],3.603
ethynyl,C#Cc1cccc2cc(O)[nH]c12,C#Cc1cccc2c1[N]C(O)=C2 + [H],3.720
trifluoromethyl,Oc1cc2cccc(C(F)(F)F)c2[nH]1,OC1=Cc2cccc(C(F)(F)F)c2[N]1 + [H],3.778
formyl,O=Cc1cccc2cc(O)[nH]c12,O=Cc1cccc2c1[N]C(O)=C2 + [H],3.842
nitro,O=[N+]([O-])c1cccc2cc(O)[nH]c12,O=[N+]([O-])c1cccc2c1[N]C(O)=C2 + [H],4.009

**Deprotonation enthalpy**

substituent,molecule,product,deprotonation enthalpy (eV)
nitro,CN1CCOC([N+](=O)[O-])C1,CN1CCO[C-]([N+](=O)[O-])C1,15.606
formyl,CN1CCOC(C=O)C1,CN1CCO[C-](C=O)C1,15.757
acetyl,CC(=O)C1CN(C)CCO1,CC(=O)[C-]1CN(C)CCO1,15.900
carboxy,CN1CCOC(C(=O)O)C1,CN1CCO[C-](C(=O)O)C1,15.994
methylsulfonyl,CN1CCOC(S(C)(=O)=O)C1,CN1CCO[C-](S(C)(=O)=O)C1,16.064
methoxycarbonyl,COC(=O)C1CN(C)CCO1,COC(=O)[C-]1CN(C)CCO1,16.098
cyano,CN1CCOC(C#N)C1,CN1CCO[C-](C#N)C1,16.145
carbamoyl,CN1CCOC(C(N)=O)C1,CN1CCO[C-](C(N)=O)C1,16.292

**Hydrolysis of the C(=O)-N bond with O**

substituent,molecule,product,reaction enthalpy (eV)
aminomethyl,CNC(=O)OCCN,CN + NCCOC(=O)O,0.364
tert-butyl,CNC(=O)OCC(C)(C)C,CC(C)(C)COC(=O)O + CN,0.365
chloro,CNC(=O)OCCl,CN + O=C(O)OCCl,0.377
phenyl,CNC(=O)OCc1ccccc1,CN + O=C(O)OCc1ccccc1,0.388
methylthio,CNC(=O)OCSC,CN + CSCOC(=O)O,0.395
mercapto,CNC(=O)OCS,CN + O=C(O)OCS,0.417
methoxycarbonyl,CNC(=O)OCC(=O)OC,CN + COC(=O)COC(=O)O,0.419
trifluoromethyl,CNC(=O)OCC(F)(F)F,CN + O=C(O)OCC(F)(F)F,0.448